Enthalpies of isomers, computed (isolated molecules, 298.15 K)

**C6H9F3NO2P (±0.01 eV)**

| isomer | ΔH relative to the lowest isomer listed (eV) |
| --- | --- |
| CP(C)CC(=O)/N=C/OC(F)(F)F | 0.000 |
| CP(C)CC(=O)/N=C\OC(F)(F)F | 0.060 |

**C7H11NO (±0.018 eV)**

| isomer | ΔH relative to the lowest isomer listed (eV) |
| --- | --- |
| CC(C)(C)CC(=O)C#N | 0.000 |
| C=CC(=N)CCC(C)=O | 0.291 |
| CC(=O)C(=N)CC1CC1 | 0.737 |
| CC#C[C@@H](N)CC(C)=O | 1.156 |
| C#CCC(=O)CN(C)C | 1.994 |
| C=C/C(CC(=C)C)=N/O | 2.030 |
| CC#CC(=N)CCOC | 2.039 |
| CC#CCC(=N)COC | 2.040 |
| C#CCC(=N)CCOC | 2.203 |
| C=CCC(CC=C)=NO | 2.274 |
| CC#C[C@@H](N)C[C@H]1CO1 | 2.455 |
| C#CC[C@@H](N)C[C@@H]1CO1 | 2.517 |

**C8H14O4 (±0.02 eV)**

| isomer | ΔH relative to the lowest isomer listed (eV) |
| --- | --- |
| O=C(/C=C/[C@@H](O)CCO)CCO | 0.000 |
| COCC(=O)/C=C/[C@@H](O)CCO | 0.590 |

**C19H35N3O2 (±0.015 eV)**

| isomer | ΔH relative to the lowest isomer listed (eV) |
| --- | --- |
| COC(=O)[C@@H]1CC[C@@H](N(C)C)CN1CN[C@]12CCCC[C@@H]1CCC2 | 0.000 |
| COC(=O)[C@@H]1CC[C@@H](N(C)C)CN1CN[C@@]12CCCC[C@@H]1CCC2 | 0.141 |
| COC(=O)[C@@H]1CC[C@H](N(C)C)CN1CN[C@@]12CCCC[C@@H]1CCC2 | 0.170 |
| COC(=O)[C@@H]1CC[C@@H](N(C)C)CN1CN[C@]12CCCC[C@H]1CCC2 | 0.208 |

**C10H12 (±0.009 eV)**

| isomer | ΔH relative to the lowest isomer listed (eV) |
| --- | --- |
| C#CC/C=C/C=C/C(=C)C | 0.000 |
| C#CC/C=C\C=C\C(=C)C | 0.080 |
| C#CC/C=C/C=C\C(=C)C | 0.167 |
| C#CC/C=C\C=C/C(=C)C | 0.283 |

**C13H18N6O2 (±0.013 eV)**

| isomer | ΔH relative to the lowest isomer listed (eV) |
| --- | --- |
| CC(=O)NC[C@@](C)(C/C=N\O)c1c(N)cnc2nc[nH]c12 | 0.000 |
| CC(=O)NC[C@@](C)(C/C=N/O)c1c(N)cnc2nc[nH]c12 | 0.092 |